Calculated bond dissociation enthalpy by substituent (isolated molecules, 298.15 K, from a machine-learned potential, ±0.4 kcal/mol)

| substituent | molecule | product | bond dissociation enthalpy (kcal/mol) |
| --- | --- | --- | --- |
| benzyl | CC(C)(O)CCc1ccccc1 | [CH3] + C[C](O)CCc1ccccc1 | 85.0 |
| chloro | CC(C)(O)CCl | [CH3] + C[C](O)CCl | 85.4 |
| vinyl | C=CCC(C)(C)O | C=CC[C](C)O + [CH3] | 85.5 |
| ethyl | CCCC(C)(C)O | CCC[C](C)O + [CH3] | 85.8 |
| methoxy | COCC(C)(C)O | COC[C](C)O + [CH3] | 86.1 |